Calculated conformers (gas phase, atoms numbered as in the SMILES, hydrogens last, ±0.1 kcal/mol):

NC[C@H]1C[C@H](S(=O)(=O)Nc2ccccc2)CCN[C@@H]2CCCC[C@@H]12

conformer: shape | ΔE (kcal/mol)
1: H25-N1-C2-C3 69°; N1-C2-C3-C4 67°; C4-C5-S6-O7 -55°; C5-S6-N9-C10 48°; S6-N9-C10-C11 -136°; N18 on C19 equatorial; C3 on C24 equatorial | 0.00
2: H25-N1-C2-C3 -64°; N1-C2-C3-C4 -179°; C4-C5-S6-O7 173°; C5-S6-N9-C10 66°; S6-N9-C10-C11 -122°; N18 on C19 equatorial; C3 on C24 equatorial | 2.42
3: H25-N1-C2-C3 -64°; N1-C2-C3-C4 57°; C4-C5-S6-O7 -171°; C5-S6-N9-C10 -66°; S6-N9-C10-C11 -56°; N18 on C19 equatorial; C3 on C24 equatorial; hydrogen bond N1-H···O8 2.27 Å | 2.57
4: H25-N1-C2-C3 180°; N1-C2-C3-C4 165°; C4-C5-S6-O7 -50°; C5-S6-N9-C10 54°; S6-N9-C10-C11 -151°; N18 on C19 equatorial; C3 on C24 equatorial | 2.86

NC[C@H]1C[C@H](S)C[C@H]2CCO[C@@H]12

1: H13-N1-C2-C3 -165°; N1-C2-C3-C4 -177°; C4-C5-S6-H21 -63°; C2 on C3 equatorial; S6 on C5 axial; C9 on C8 equatorial; O11 on C12 axial | 0.00
2: H13-N1-C2-C3 -172°; N1-C2-C3-C4 64°; C4-C5-S6-H21 56°; C2 on C3 equatorial; S6 on C5 axial; C9 on C8 equatorial; O11 on C12 axial | 0.31
3: H13-N1-C2-C3 65°; N1-C2-C3-C4 180°; C4-C5-S6-H21 -66°; C2 on C3 equatorial; S6 on C5 axial; C9 on C8 equatorial; O11 on C12 axial | 0.43
4: H13-N1-C2-C3 -69°; N1-C2-C3-C4 62°; C4-C5-S6-H21 56° | 3.45
5: H13-N1-C2-C3 55°; N1-C2-C3-C4 59°; C4-C5-S6-H21 55° | 3.56

NC[C@H]1C[C@H](S)C[C@@H]2CCO[C@H]12

1: H13-N1-C2-C3 -66°; N1-C2-C3-C4 169°; C4-C5-S6-H21 -61°; C2 on C3 axial; S6 on C5 equatorial; C9 on C8 equatorial; O11 on C12 axial | 0.00
2: H13-N1-C2-C3 -72°; N1-C2-C3-C4 59°; C4-C5-S6-H21 -58°; C2 on C3 axial; S6 on C5 equatorial; C9 on C8 equatorial; O11 on C12 axial | 0.49
3: H13-N1-C2-C3 63°; N1-C2-C3-C4 165°; C4-C5-S6-H21 -179°; C2 on C3 axial; S6 on C5 equatorial; C9 on C8 equatorial; O11 on C12 axial | 0.96
4: H13-N1-C2-C3 -80°; N1-C2-C3-C4 -68°; C4-C5-S6-H21 174° | 2.16
5: H13-N1-C2-C3 -80°; N1-C2-C3-C4 -69°; C4-C5-S6-H21 -62° | 2.38